Calculated deprotonation enthalpies (gas phase, 298.15 K, from a machine-learned potential, ±2 kJ/mol):

CC#CCOC(=O)OCCC(C)=O

ion formed: atom; deprotonation enthalpy (kJ/mol)
[CH2-]C(=O)CCOC(=O)OCC#CC: C; 1516

CC(=O)CCOC(=O)OCOC(C)=O

[CH2-]C(=O)CCOC(=O)OCOC(C)=O: C; 1494
[CH2-]C(=O)OCOC(=O)OCCC(C)=O: C; 1507

CC(=O)COC(=O)OCBr

CC(=O)[CH-]OC(=O)OCBr: C; 1487
[CH2-]C(=O)COC(=O)OCBr: C; 1490

CC(=O)COC(=O)OCN(C)C

CC(=O)[CH-]OC(=O)OCN(C)C: C; 1509
[CH2-]C(=O)COC(=O)OCN(C)C: C; 1511

CC(=O)COC(=O)OC[Si](C)(C)C

CC(=O)[CH-]OC(=O)OC[Si](C)(C)C: C; 1487
[CH2-]C(=O)COC(=O)OC[Si](C)(C)C: C; 1514

CC(=O)COC(=O)OCc1cccs1

[CH2-]C(=O)COC(=O)OCc1cccs1: C; 1486
CC(=O)[CH-]OC(=O)OCc1cccs1: C; 1487